# Enthalpies of homolysis (calculated, isolated molecules, 298.15 K, some bonds left out, ±3 kJ/mol)

## C#Cc1c(Br)cc(C(F)(F)F)c(C(F)F)c1N(C)C

bond	radicals formed	enthalpy of homolysis (kJ/mol)
C-C	[C]#C + CN(C)c1[c]c(Br)cc(C(F)(F)F)c1C(F)F	571.7
C-Br	C#Cc1[c]cc(C(F)(F)F)c(C(F)F)c1N(C)C + [Br]	339.8
C-C	C#Cc1c(Br)c[c]c(C(F)F)c1N(C)C + F[C](F)F	437.6
C-F	C#Cc1c(Br)cc([C](F)F)c(C(F)F)c1N(C)C + [F]	484.9
C-C	C#Cc1c(N(C)C)[c]c(C(F)(F)F)cc1Br + F[CH]F	410.2
C-F	C#Cc1c(Br)cc(C(F)(F)F)c([CH]F)c1N(C)C + [F]	444.7
C-N	C#Cc1[c]c(C(F)F)c(C(F)(F)F)cc1Br + C[N]C	383.7
C-N	C#Cc1c(Br)cc(C(F)(F)F)c(C(F)F)c1[N]C + [CH3]	298.8
C-H	[C]#Cc1c(Br)cc(C(F)(F)F)c(C(F)F)c1N(C)C + [H]	548.9
C-H	C#Cc1c(Br)[c]c(C(F)(F)F)c(C(F)F)c1N(C)C + [H]	482.8
C-H	C#Cc1c(Br)cc(C(F)(F)F)c([C](F)F)c1N(C)C + [H]	404.4
C-H	C#Cc1c(Br)cc(C(F)(F)F)c(C(F)F)c1N([CH2])C + [H]	385.5

## C#Cc1c(C(=O)Cc2ccccc2F)cnc(CO)c1OC

bond	radicals formed	enthalpy of homolysis (kJ/mol)
C-C	[C]#C + COc1[c]c(C(=O)Cc2ccccc2F)cnc1CO	550.9
C-C	C#Cc1[c]cnc(CO)c1OC + O=[C]Cc1ccccc1F	407.0
C-C	C#Cc1c([C]=O)cnc(CO)c1OC + [CH2]c1ccccc1F	299.7
C-C	C#Cc1c(C([CH2])=O)cnc(CO)c1OC + Fc1[c]cccc1	414.7
C-F	C#Cc1c(C(=O)Cc2[c]cccc2)cnc(CO)c1OC + [F]	529.7
C-C	C#Cc1c(OC)[c]ncc1C(=O)Cc1ccccc1F + [CH2]O	396.3
C-O	C#Cc1c(C(=O)Cc2ccccc2F)cnc([CH2])c1OC + [OH]	353.1
C-O	C#Cc1[c]c(CO)ncc1C(=O)Cc1ccccc1F + C[O]	421.9
C-O	C#Cc1c(C(=O)Cc2ccccc2F)cnc(CO)c1[O] + [CH3]	258.8
C-H	[C]#Cc1c(C(=O)Cc2ccccc2F)cnc(CO)c1OC + [H]	552.2
C-H	C#Cc1c(C(=O)[CH]c2ccccc2F)cnc(CO)c1OC + [H]	360.3
C-H	C#Cc1c(C(=O)Cc2[c]cccc2F)cnc(CO)c1OC + [H]	471.5
C-H	C#Cc1c(C(=O)Cc2c[c]ccc2F)cnc(CO)c1OC + [H]	475.9
C-H	C#Cc1c(C(=O)Cc2cc[c]cc2F)cnc(CO)c1OC + [H]	474.1
C-H	C#Cc1c(C(=O)Cc2ccc[c]c2F)cnc(CO)c1OC + [H]	481.5
C-H	C#Cc1c(C(=O)Cc2ccccc2F)[c]nc(CO)c1OC + [H]	462.2
C-H	C#Cc1c(C(=O)Cc2ccccc2F)cnc([CH]O)c1OC + [H]	324.7
O-H	C#Cc1c(C(=O)Cc2ccccc2F)cnc(C[O])c1OC + [H]	448.8
C-H	C#Cc1c(C(=O)Cc2ccccc2F)cnc(CO)c1O[CH2] + [H]	409.7

## C#Cc1c(C(=O)Nc2ccc3nc[nH]c3c2)ccn1C(F)(F)F

bond	radicals formed	enthalpy of homolysis (kJ/mol)
C-C	[C]#C + O=C(Nc1ccc2nc[nH]c2c1)c1[c]n(C(F)(F)F)cc1	618.8
C-C	C#Cc1[c]ccn1C(F)(F)F + O=[C]Nc1ccc2nc[nH]c2c1	462.6
C-N	C#Cc1c([C]=O)ccn1C(F)(F)F + [NH]c1ccc2nc[nH]c2c1	354.2
C-N	C#Cc1c(C([NH])=O)ccn1C(F)(F)F + [c]1ccc2nc[nH]c2c1	471.7
C-N	C#CC1=C(C(=O)Nc2ccc3nc[nH]c3c2)C=C[N]1 + F[C](F)F	354.3
C-F	C#Cc1c(C(=O)Nc2ccc3nc[nH]c3c2)ccn1[C](F)F + [F]	519.8
C-H	[C]#Cc1c(C(=O)Nc2ccc3nc[nH]c3c2)ccn1C(F)(F)F + [H]	514.7
N-H	C#Cc1c(C(=O)[N]c2ccc3nc[nH]c3c2)ccn1C(F)(F)F + [H]	403.1
C-H	C#Cc1c(C(=O)Nc2[c]cc3nc[nH]c3c2)ccn1C(F)(F)F + [H]	474.5
C-H	C#Cc1c(C(=O)Nc2c[c]c3nc[nH]c3c2)ccn1C(F)(F)F + [H]	479.6
C-H	C#Cc1c(C(=O)Nc2ccc3n[c][nH]c3c2)ccn1C(F)(F)F + [H]	484.9
N-H	C#Cc1c(C(=O)Nc2ccc3c(c2)[N]C=N3)ccn1C(F)(F)F + [H]	404.1
C-H	C#Cc1c(C(=O)Nc2[c]c3[nH]cnc3cc2)ccn1C(F)(F)F + [H]	477.0
C-H	C#Cc1c(C(=O)Nc2ccc3nc[nH]c3c2)[c]cn1C(F)(F)F + [H]	510.6
C-H	C#Cc1c(C(=O)Nc2ccc3nc[nH]c3c2)c[c]n1C(F)(F)F + [H]	507.1

## C#Cc1c(C(=O)OC(=O)OC)ccc(NC(=O)O)c1C

bond	radicals formed	enthalpy of homolysis (kJ/mol)
C-C	[C]#C + COC(=O)OC(=O)c1[c]c(C)c(NC(=O)O)cc1	573.5
C-C	C#Cc1[c]ccc(NC(=O)O)c1C + COC(=O)O[C]=O	431.6
C-O	C#Cc1c([C]=O)ccc(NC(=O)O)c1C + COC([O])=O	369.8
C-O	C#Cc1c(C([O])=O)ccc(NC(=O)O)c1C + CO[C]=O	378.8
C-O	C#Cc1c(C(=O)O[C]=O)ccc(NC(=O)O)c1C + C[O]	415.5
C-O	C#Cc1c(C(=O)OC([O])=O)ccc(NC(=O)O)c1C + [CH3]	367.6
C-N	C#Cc1c(C(=O)OC(=O)OC)ccc([NH])c1C + O=[C]O	372.9
C-O	C#Cc1c(C(=O)OC(=O)OC)ccc(N[C]=O)c1C + [OH]	458.6
C-C	C#Cc1[c]c(NC(=O)O)ccc1C(=O)OC(=O)OC + [CH3]	441.3
C-H	[C]#Cc1c(C(=O)OC(=O)OC)ccc(NC(=O)O)c1C + [H]	549.9
C-H	C#Cc1c(C(=O)OC(=O)O[CH2])ccc(NC(=O)O)c1C + [H]	419.5
C-H	C#Cc1c(C(=O)OC(=O)OC)[c]cc(NC(=O)O)c1C + [H]	475.7
C-H	C#Cc1c(C(=O)OC(=O)OC)c[c]c(NC(=O)O)c1C + [H]	477.2
N-H	C#Cc1c(C(=O)OC(=O)OC)ccc([N]C(=O)O)c1C + [H]	408.6
O-H	C#Cc1c(C(=O)OC(=O)OC)ccc(NC([O])=O)c1C + [H]	465.1
C-H	C#Cc1c(C(=O)OC(=O)OC)ccc(NC(=O)O)c1[CH2] + [H]	376.9

## C#Cc1c(CN)cnnc1CC=C

bond	radicals formed	enthalpy of homolysis (kJ/mol)
C-C	[C]#C + C=CCc1[c]c(CN)cnn1	580.9
C-C	C#Cc1[c]cnnc1CC=C + [CH2]N	406.0
C-N	C#Cc1c([CH2])cnnc1CC=C + [NH2]	305.9
C-C	C#Cc1[c]nncc1CN + [CH2]C=C	367.3
C-C	C#Cc1c(CN)cnnc1[CH2] + [CH]=C	376.0
C-H	[C]#Cc1c(CN)cnnc1CC=C + [H]	552.9
C-H	C#Cc1c([CH]N)cnnc1CC=C + [H]	324.5
N-H	C#Cc1c(C[NH])cnnc1CC=C + [H]	420.1
C-H	C#Cc1c(CN)[c]nnc1CC=C + [H]	455.8
C-H	C#Cc1c(CN)cnnc1[CH]C=C + [H]	329.1
C-H	C#Cc1c(CN)cnnc1C[C]=C + [H]	453.9
C-H	[CH]=CCc1nncc(CN)c1C#C + [H]	466.2

## C#Cc1c(F)ncc(NC(C)=O)c1C

bond	radicals formed	enthalpy of homolysis (kJ/mol)
C-C	[C]#C + CC(=O)Nc1cnc(F)[c]c1C	587.0
C-F	C#Cc1[c]ncc(NC(C)=O)c1C + [F]	527.4
C-N	C#Cc1c(C)[c]cnc1F + CC([NH])=O	456.7
C-N	C#Cc1c(F)ncc([NH])c1C + C[C]=O	341.9
C-C	C#Cc1c(F)ncc(N[C]=O)c1C + [CH3]	372.0
C-C	C#Cc1[c]c(NC(C)=O)cnc1F + [CH3]	444.9
C-H	[C]#Cc1c(F)ncc(NC(C)=O)c1C + [H]	549.6
C-H	C#Cc1c(F)n[c]c(NC(C)=O)c1C + [H]	454.6
N-H	C#Cc1c(F)ncc([N]C(C)=O)c1C + [H]	400.4
C-H	C#Cc1c(F)ncc(NC([CH2])=O)c1C + [H]	411.3
C-H	C#Cc1c(F)ncc(NC(C)=O)c1[CH2] + [H]	380.1